**Conformers (calculated, isolated molecules, atoms numbered as in the SMILES, hydrogens last, ±0.1 kcal/mol)**

CC(=O)C[C@@H]1CC[C@H](OC(C)=O)CC1

| conformer | shape | relative energy (kcal/mol) |
| --- | --- | --- |
| 1 | C1-C2-C4-C5 -167°; C2-C4-C5-C6 -169°; C7-C8-O9-C10 81°; C8-O9-C10-C11 180°; C4 on C5 equatorial; O9 on C8 axial | 0.00 |
| 2 | C1-C2-C4-C5 -168°; C2-C4-C5-C6 -168°; C7-C8-O9-C10 157°; C8-O9-C10-C11 180°; C4 on C5 equatorial; O9 on C8 axial | 0.08 |
| 3 | C1-C2-C4-C5 61°; C2-C4-C5-C6 179°; C7-C8-O9-C10 81°; C8-O9-C10-C11 -180°; C4 on C5 axial; O9 on C8 equatorial | 1.92 |
| 4 | C1-C2-C4-C5 -105°; C2-C4-C5-C6 57°; C7-C8-O9-C10 81°; C8-O9-C10-C11 -180°; C4 on C5 equatorial; O9 on C8 axial | 1.93 |
| 5 | C1-C2-C4-C5 -171°; C2-C4-C5-C6 -167°; C7-C8-O9-C10 81°; C8-O9-C10-C11 -179° | 5.90 |

CC(=O)C[C@@H]1CC[C@@H]([SiH3])CC1

| conformer | shape | relative energy (kcal/mol) |
| --- | --- | --- |
| 1 | C1-C2-C4-C5 -168°; C2-C4-C5-C6 -168°; C4 on C5 equatorial; Si9 on C8 equatorial | 0.00 |
| 2 | C1-C2-C4-C5 -61°; C2-C4-C5-C6 -58°; C4 on C5 equatorial; Si9 on C8 equatorial | 0.70 |
| 3 | C1-C2-C4-C5 180°; C2-C4-C5-C6 64°; C4 on C5 equatorial; Si9 on C8 equatorial | 1.45 |
| 4 | C1-C2-C4-C5 -105°; C2-C4-C5-C6 57°; C4 on C5 equatorial; Si9 on C8 equatorial | 1.75 |
| 5 | C1-C2-C4-C5 90°; C2-C4-C5-C6 61°; C4 on C5 equatorial; Si9 on C8 equatorial | 2.86 |

CC(=O)CC1CCCCC1

| conformer | shape | relative energy (kcal/mol) |
| --- | --- | --- |
| 1 | C1-C2-C4-C5 -166°; C2-C4-C5-C6 -168°; C4 on C5 equatorial | 0.00 |
| 2 | C1-C2-C4-C5 -61°; C2-C4-C5-C6 -180°; C4 on C5 equatorial | 0.64 |
| 3 | C1-C2-C4-C5 179°; C2-C4-C5-C6 63°; C4 on C5 equatorial | 1.58 |
| 4 | C1-C2-C4-C5 -106°; C2-C4-C5-C6 58°; C4 on C5 equatorial | 1.77 |

CC(=O)N[C@@H]1CC[C@@H](C(=O)O)CC1

| conformer | shape | relative energy (kcal/mol) |
| --- | --- | --- |
| 1 | C1-C2-N4-C5 -178°; C2-N4-C5-C6 -160°; C7-C8-C9-O10 15°; C8-C9-O11-H24 -178°; N4 on C5 equatorial; C9 on C8 equatorial | 0.00 |
| 2 | C1-C2-N4-C5 178°; C2-N4-C5-C6 -81°; C7-C8-C9-O10 15°; C8-C9-O11-H24 -178°; N4 on C5 equatorial; C9 on C8 equatorial | 0.22 |
| 3 | C1-C2-N4-C5 -177°; C2-N4-C5-C6 -158°; C7-C8-C9-O10 -120°; C8-C9-O11-H24 180°; N4 on C5 equatorial; C9 on C8 equatorial | 0.67 |
| 4 | C1-C2-N4-C5 -179°; C2-N4-C5-C6 62°; C7-C8-C9-O10 105°; C8-C9-O11-H24 178°; N4 on C5 equatorial; C9 on C8 equatorial | 1.41 |
| 5 | C1-C2-N4-C5 178°; C2-N4-C5-C6 64°; C7-C8-C9-O10 -118°; C8-C9-O11-H24 -180°; N4 on C5 equatorial; C9 on C8 equatorial | 2.23 |

CC(=O)N[C@@H]1CC[C@@H](C(C)(C)C)CC1

| conformer | shape | relative energy (kcal/mol) |
| --- | --- | --- |
| 1 | C1-C2-N4-C5 178°; C2-N4-C5-C6 -79°; C7-C8-C9-C10 -56°; N4 on C5 equatorial; C9 on C8 equatorial | 0.00 |
| 2 | C1-C2-N4-C5 12°; C2-N4-C5-C6 -152°; C7-C8-C9-C10 59°; N4 on C5 equatorial; C9 on C8 equatorial | 2.43 |
| 3 | C1-C2-N4-C5 178°; C2-N4-C5-C6 -75°; C7-C8-C9-C10 -67° | 5.53 |
| 4 | C1-C2-N4-C5 -179°; C2-N4-C5-C6 -79°; C7-C8-C9-C10 54° | 5.55 |

CC(=O)N[C@@H]1CC[C@H](C(N)=O)CC1

| conformer | shape | relative energy (kcal/mol) |
| --- | --- | --- |
| 1 | C1-C2-N4-C5 179°; C2-N4-C5-C6 -78°; C7-C8-C9-N10 57°; C8-C9-N10-H24 10°; N4 on C5 equatorial; C9 on C8 axial | 0.00 |
| 2 | C1-C2-N4-C5 -175°; C2-N4-C5-C6 -151°; C7-C8-C9-N10 54°; C8-C9-N10-H24 14°; N4 on C5 equatorial; C9 on C8 axial | 0.73 |
| 3 | C1-C2-N4-C5 -175°; C2-N4-C5-C6 -154°; C7-C8-C9-N10 92°; C8-C9-N10-H24 3°; hydrogen bond N4-H···O11 2.01 Å | 2.50 |
| 4 | C1-C2-N4-C5 -177°; C2-N4-C5-C6 -153°; C7-C8-C9-N10 92°; C8-C9-N10-H24 -177°; hydrogen bond N4-H···O11 2.00 Å | 2.51 |
| 5 | C1-C2-N4-C5 -11°; C2-N4-C5-C6 -86°; C7-C8-C9-N10 51°; C8-C9-N10-H24 171°; N4 on C5 equatorial; C9 on C8 axial | 3.15 |